## Isomers, calculated (gas phase, 298.15 K)

### C10H6F6 (±3 kJ/mol)

| isomer | enthalpy above the lowest of these (kJ/mol) |
| --- | --- |
| FC(F)(F)/C=C/c1cccc(C(F)(F)F)c1 | 0 |
| FC(F)(F)/C=C/c1ccc(C(F)(F)F)cc1 | 0 |

### C6H6N6OS (±3 kJ/mol)

| isomer | enthalpy above the lowest of these (kJ/mol) |
| --- | --- |
| N[C@](O)(c1ccnnc1)c1nnsn1 | 0 |
| Cc1nnsc1CC(=O)c1nn[nH]n1 | 21 |

### C12H14O5S (±1.2 kJ/mol)

| isomer | enthalpy above the lowest of these (kJ/mol) |
| --- | --- |
| COc1ccc(C(=O)/C=C/[C@H](O)S(C)(=O)=O)cc1 | 0 |
| COc1ccc(C(=O)/C=C\[C@H](O)S(C)(=O)=O)cc1 | 1 |

### C10H12O2S (±1 kJ/mol)

| isomer | enthalpy above the lowest of these (kJ/mol) |
| --- | --- |
| CC#C[C@H](O)[C@H](O)Cc1cccs1 | 0 |
| CC#C[C@H](O)[C@@H](O)Cc1cccs1 | 3 |

### C9H10N4O2 (±3 kJ/mol)

| isomer | enthalpy above the lowest of these (kJ/mol) |
| --- | --- |
| C=Cc1ncnc(NC(C)=O)c1C(N)=O | 0 |
| CC(C)c1noc(Oc2ccncn2)n1 | 186 |
| N#C[C@](N)(C[N+](=O)[O-])c1ccc(N)cc1 | 332 |
| OC[C@H](NO)c1ccc2nncnc2c1 | 332 |

### C10H18N2O2 (±1 kJ/mol)

| isomer | enthalpy above the lowest of these (kJ/mol) |
| --- | --- |
| CNC1([N+](=O)[O-])C[C@H]2CCCC[C@@H]2C1 | 0 |
| CN[C@@]1([N+](=O)[O-])C[C@@H]2CCCC[C@@H]2C1 | 6 |
| CN[C@]1([N+](=O)[O-])C[C@@H]2CCCC[C@@H]2C1 | 7 |

### C10H9ClN6O4S (±4 kJ/mol)

| isomer | enthalpy above the lowest of these (kJ/mol) |
| --- | --- |
| C=C(NC(C)=O)n1nc(O)nc1OC(=O)c1nc(N)c(Cl)s1 | 0 |
| COC(=O)c1nnnc(C(=O)Nc2nnc(Cl)s2)c1CCO | 196 |

### C5H8BrClOS (±0.8 kJ/mol)

| isomer | enthalpy above the lowest of these (kJ/mol) |
| --- | --- |
| O[C@H]1C[C@H](Cl)[C@@H](Br)CS1 | 0 |
| O[C@H]1C[C@H](Cl)[C@H](Br)CS1 | 5 |
| O[C@H]1C[C@@H](Cl)[C@@H](Br)CS1 | 10 |
| O[C@H]1C[C@@H](Cl)[C@H](Br)CS1 | 11 |